Calculated geometry and vibrations (gas phase, Å, at the energy minimum):

CN(C)[C@H]1C(=O)NC(=O)[C@H]1c1ccncc1, C11H13N3O2:

29
CN(C)[C@H]1C(=O)NC(=O)[C@H]1c1ccncc1
C -0.4663 -0.8476 -1.0394
H -2.9459 -2.2542 0.6638
C 0.5880 2.0474 -0.7145
H -1.1408 1.5600 2.1390
H 2.1260 3.5315 -0.8884
H 0.3883 3.3704 2.8237
H 0.3617 -0.7371 1.4851
C -2.2154 -0.2853 0.5552
C -1.2144 0.3516 -0.4009
H -1.8450 0.7824 -1.1859
N -2.2856 -1.6295 0.2283
C -0.3476 1.4612 0.1365
H 1.2784 -2.9930 -1.3198
H 0.7018 1.7045 -1.7339
H 2.6838 -1.9532 -0.9991
H 1.6382 -1.6211 -2.3838
H 0.5175 -2.4550 1.0437
O -2.8863 0.2427 1.4044
C 1.3935 3.0699 -0.2388
H -0.3891 -0.7380 -2.1198
O -1.3043 -3.1553 -1.1834
N 1.3345 3.5434 1.0102
N 0.8757 -1.0485 -0.5261
C 0.9176 -1.4455 0.8725
C -0.4225 1.9502 1.4349
H 1.9530 -1.4286 1.2068
C -1.3833 -2.0390 -0.7354
C 0.4349 2.9798 1.8153
C 1.6533 -1.9641 -1.3503

Harmonic vibrations (cm^-1): 29, 36, 79, 102, 141, 164, 177, 210, 252, 269, 276, 300, 356, 382, 388, 412, 434, 479, 545, 602, 630, 650, 677, 687, 738, 746, 773, 792, 823, 889, 901, 919, 967, 982, 1004, 1011, 1016, 1072, 1097, 1108, 1121, 1124, 1190, 1197, 1203, 1214, 1244, 1248, 1266, 1284, 1317, 1331, 1363, 1372, 1376, 1392, 1444, 1449, 1476, 1490, 1502, 1513, 1527, 1534, 1606, 1648, 1795, 1836, 2962, 2999, 3025, 3084, 3086, 3096, 3123, 3130, 3172, 3175, 3192, 3226, 3614
Zero-point energy: 616 kJ/mol
Entropy at 298.15 K (vibrations below 60 cm^-1 counted as 60): 491.5 J/(mol K)
Rotational constants (GHz): 0.916, 0.431, 0.337

CS[C@H](O)CS(C)(=O)=O, C4H10O3S2:

19
CS[C@H](O)CS(C)(=O)=O
C -2.0409 -1.1938 1.9512
H -1.9123 -0.6496 -0.8058
S -0.9940 0.0909 1.2508
O -0.3790 -1.8825 -0.4920
H 2.8747 1.8496 0.3427
H -1.5606 -2.1608 1.8379
S 1.6137 0.5658 -1.0796
H 0.5802 -1.8242 -0.3701
H 1.3475 2.6737 -0.0692
O 2.1203 -0.7029 -0.6197
C -0.1406 0.3826 -1.3573
H 1.3558 1.3363 1.1375
C -0.8871 -0.5856 -0.4405
C 1.7989 1.7317 0.2291
H -0.5813 1.3787 -1.3469
H -0.1728 -0.0040 -2.3769
H -2.1638 -0.9649 3.0061
O 2.1567 1.1565 -2.2652
H -3.0153 -1.1976 1.4679

Harmonic vibrations (cm^-1): 53, 73, 111, 145, 186, 208, 218, 239, 280, 336, 366, 405, 458, 488, 596, 619, 643, 738, 748, 785, 894, 962, 979, 984, 994, 1004, 1107, 1166, 1217, 1250, 1285, 1343, 1355, 1359, 1370, 1433, 1458, 1467, 1473, 1476, 1493, 3053, 3061, 3063, 3071, 3131, 3146, 3164, 3166, 3185, 3686
Zero-point energy: 392 kJ/mol
Entropy at 298.15 K (vibrations below 60 cm^-1 counted as 60): 431.8 J/(mol K)
Rotational constants (GHz): 2.372, 0.751, 0.677